Reaction enthalpies from bond strengths, calculated (gas phase, 298.15 K, bond dissociation enthalpies in kJ/mol, from a machine-learned potential, ±2 kJ/mol)

FC1CCCC(F)O1 + Cl → FC1CCCC(F)(Cl)O1 + [H][H]; broken C-H in FC1CCCC(F)O1 413, Cl-H in Cl 431; formed C-Cl in FC1CCCC(F)(Cl)O1 350, H-H in [H][H] 435; ΔH 844 - 785 = 59 kJ/mol